# Reaction enthalpies from bond strengths (calculated, isolated molecules, 298.15 K, bond dissociation enthalpies in kJ/mol, ±2 kJ/mol)

O=c1ccoc(-c2ccncc2)c1 + Cl → O=c1ccoc(-c2ccncc2)c1Cl + [H][H]; broken C-H in O=c1ccoc(-c2ccncc2)c1 483, Cl-H in Cl 431; formed C-Cl in O=c1ccoc(-c2ccncc2)c1Cl 394, H-H in [H][H] 435; ΔH 914 - 829 = 85 kJ/mol